# Conformers (calculated, isolated molecules, atoms numbered as in the SMILES, hydrogens last, machine-learned potential, ±0.1 kcal/mol)

## C=C[C@H](c1ncco1)[C@H]1C[C@H](N(C)c2ccccc2)OCS1

| conformer | shape | ΔE (kcal/mol) |
| --- | --- | --- |
| 1 | C1-C2-C3-C4 -129°; C2-C3-C4-N5 -48°; C2-C3-C9-C10 166°; C10-C11-N12-C13 -67°; C11-N12-C14-C15 -54°; C3 on C9 axial; N12 on C11 equatorial | 0.00 |
| 2 | C1-C2-C3-C4 -113°; C2-C3-C4-N5 -88°; C2-C3-C9-C10 -175°; C10-C11-N12-C13 48°; C11-N12-C14-C15 165°; C3 on C9 equatorial; N12 on C11 axial | 0.56 |
| 3 | C1-C2-C3-C4 -115°; C2-C3-C4-N5 -92°; C2-C3-C9-C10 -174°; C10-C11-N12-C13 13°; C11-N12-C14-C15 15°; C3 on C9 equatorial; N12 on C11 axial | 0.93 |
| 4 | C1-C2-C3-C4 -1°; C2-C3-C4-N5 108°; C2-C3-C9-C10 -179°; C10-C11-N12-C13 49°; C11-N12-C14-C15 -15°; C3 on C9 equatorial; N12 on C11 axial | 2.10 |
| 5 | C1-C2-C3-C4 -137°; C2-C3-C4-N5 -44°; C2-C3-C9-C10 61°; C10-C11-N12-C13 48°; C11-N12-C14-C15 -14°; C3 on C9 equatorial; N12 on C11 axial | 2.35 |

## C=C[C@H](c1ncco1)[C@@H]1C[C@H](N(C)c2ccccc2)OCS1

| conformer | shape | ΔE (kcal/mol) |
| --- | --- | --- |
| 1 | C1-C2-C3-C4 -120°; C2-C3-C4-N5 118°; C2-C3-C9-C10 -63°; C10-C11-N12-C13 -68°; C11-N12-C14-C15 126°; C3 on C9 equatorial; N12 on C11 equatorial | 0.00 |
| 2 | C1-C2-C3-C4 -134°; C2-C3-C4-N5 -20°; C2-C3-C9-C10 56°; C10-C11-N12-C13 -67°; C11-N12-C14-C15 -57°; C3 on C9 equatorial; N12 on C11 equatorial | 0.61 |
| 3 | C1-C2-C3-C4 -119°; C2-C3-C4-N5 151°; C2-C3-C9-C10 -168°; C10-C11-N12-C13 -63°; C11-N12-C14-C15 -56°; C3 on C9 equatorial; N12 on C11 equatorial | 0.64 |
| 4 | C1-C2-C3-C4 24°; C2-C3-C4-N5 -80°; C2-C3-C9-C10 -49°; C10-C11-N12-C13 176°; C11-N12-C14-C15 -62°; C3 on C9 equatorial; N12 on C11 equatorial | 1.11 |
| 5 | C1-C2-C3-C4 -121°; C2-C3-C4-N5 147°; C2-C3-C9-C10 -170°; C10-C11-N12-C13 -49°; C11-N12-C14-C15 43°; C3 on C9 equatorial; N12 on C11 equatorial | 1.70 |

## C=C[C@H](c1ncco1)[C@@H]1C[C@@H](N(C)c2ccccc2)OCS1

| conformer | shape | ΔE (kcal/mol) |
| --- | --- | --- |
| 1 | C1-C2-C3-C4 -120°; C2-C3-C4-N5 -72°; C2-C3-C9-C10 -52°; C10-C11-N12-C13 50°; C11-N12-C14-C15 -13°; C3 on C9 axial; N12 on C11 equatorial | 0.00 |
| 2 | C1-C2-C3-C4 -119°; C2-C3-C4-N5 -61°; C2-C3-C9-C10 -57°; C10-C11-N12-C13 -174°; C11-N12-C14-C15 -56°; C3 on C9 equatorial; N12 on C11 axial | 0.68 |
| 3 | C1-C2-C3-C4 -120°; C2-C3-C4-N5 -68°; C2-C3-C9-C10 -55°; C10-C11-N12-C13 -102°; C11-N12-C14-C15 -138°; C3 on C9 axial; N12 on C11 equatorial | 1.67 |
| 4 | C1-C2-C3-C4 6°; C2-C3-C4-N5 -60°; C2-C3-C9-C10 55°; C10-C11-N12-C13 179°; C11-N12-C14-C15 -73°; C3 on C9 equatorial; N12 on C11 axial | 3.15 |
| 5 | C1-C2-C3-C4 -121°; C2-C3-C4-N5 145°; C2-C3-C9-C10 -172°; C10-C11-N12-C13 -49°; C11-N12-C14-C15 15°; C3 on C9 equatorial; N12 on C11 axial | 3.16 |